Calculated reaction thermochemistry (gas phase, 298.15 K, ±0.6 kcal/mol)

| reaction | heat of reaction (kcal/mol) |
| --- | --- |
| C#CCCC(=O)CCN + C (methane) → C#CCCC=O + CCCN | 11.5 |
| C#CCCC(=O)CCN + CO (methanol) → C#CCCC(O)(CCN)OC | -6.1 |
| C#CCCC(=O)CCN + NO (hydroxylamine) → C#CCCC(CCN)=NO + O (water) | -8.2 |
| C#CCCC(=O)CCN + ClCl (chlorine) → C#CCCC(=O)C(Cl)CN + Cl (hydrogen chloride) | -27.2 |
| C#CCCC(=O)CCO + NO (hydroxylamine) → C#CCCC(CCO)=NO + O (water) | -10.0 |
| C#CCCC(=O)CCO + C#N (hydrogen cyanide) → C#CCCC(O)(C#N)CCO | -10.4 |
| C#CCCC(=O)CCO + O (water) → C#CCCC(O)(O)CCO | -6.2 |
| C#CCCC(=O)CCO + C (methane) → C#CCCC + O=CCCO | 10.1 |
| C=C(C)CC(=O)CCC + [H][H] (hydrogen) → C=C(C)CC(O)CCC | -14.8 |
| C=C(C)CC(=O)CCC + ClCl (chlorine) → C=C(CCl)CC(=O)CCC + Cl (hydrogen chloride) | -27.9 |
| C=C(C)CC(=O)CCC + Br (hydrogen bromide) → CCCC(=O)CC(C)(C)Br | -18.4 |
| C=C(C)CC(=O)CCC + O (water) → CCCC(=O)CC(C)(C)O | -15.1 |
| C=CCC(=O)CC#N + CO (methanol) → C=CCC(O)(CC#N)OC | -12.0 |
| C=CCC(=O)CC#N + O (water) → CC(O)CC(=O)CC#N | -14.6 |
| C=CCC(=O)CC#N + Cl (hydrogen chloride) → CC(Cl)CC(=O)CC#N | -17.4 |
| C=CCC(=O)CC#N + ClCl (chlorine) → C=CC(Cl)C(=O)CC#N + Cl (hydrogen chloride) | -26.0 |
| C=CCC(=O)CC1CC1 + NO (hydroxylamine) → C=CCC(CC1CC1)=NO + O (water) | -11.2 |
| C=CCC(=O)CC1CC1 + ClCl (chlorine) → C=CC(Cl)C(=O)CC1CC1 + Cl (hydrogen chloride) | -27.4 |
| C=CCC(=O)CC1CC1 + O (water) → O=C(CCCO)CC1CC1 | -10.3 |
| C=CCC(=O)CC1CC1 + C#N (hydrogen cyanide) → C=CCC(O)(C#N)CC1CC1 | -13.5 |
| C=CCC(=O)CC=[N+]=[N-] + O (water) → CC(O)CC(=O)CC=[N+]=[N-] | -14.6 |
| C=CCC(=O)CC=[N+]=[N-] + ClCl (chlorine) → C=CCC(=O)C(Cl)C=[N+]=[N-] + Cl (hydrogen chloride) | -28.5 |
| C=CCC(=O)CC=[N+]=[N-] + C=CC=C (1,3-butadiene) → [N-]=[N+]=CCC(=O)CC1CC=CCC1 | -40.0 |
| C=CCC(=O)CC=[N+]=[N-] + [H][H] (hydrogen) → CCCC(=O)CC=[N+]=[N-] | -30.9 |
| C=CCC(=O)CCC + CN (methylamine) → C=CCC(CCC)=NC + O (water) | 0.1 |
| C=CCC(=O)CCC + CO (methanol) → C=CCC(O)(CCC)OC | -10.1 |
| C=CCC(=O)CCC + [H][H] (hydrogen) → CCCC(=O)CCC | -31.0 |
| C=CCC(=O)CCC + [H][H] (hydrogen) → C=CCC(O)CCC | -15.2 |
| C=CCC(=O)CF + Br (hydrogen bromide) → O=C(CF)CCCBr | -18.6 |
| C=CCC(=O)CF + C (methane) → C=CCC=O + CCF | 6.2 |
| C=CCC(=O)CF + CN (methylamine) → C=CCC(CF)=NC + O (water) | -1.4 |
| C=CCC(=O)CF + Cl (hydrogen chloride) → CC(Cl)CC(=O)CF | -17.7 |
| C=CCC(=O)C[N+](=O)[O-] + O (water) → C=CCC(O)(O)C[N+](=O)[O-] | -11.0 |
| C=CCC(=O)C[N+](=O)[O-] + BrBr (bromine) → O=C(CC(Br)CBr)C[N+](=O)[O-] | -28.1 |
| C=CCC(=O)C[N+](=O)[O-] + ClCl (chlorine) → C=CCC(=O)C(Cl)[N+](=O)[O-] + Cl (hydrogen chloride) | -22.5 |
| C=CCC(=O)C[N+](=O)[O-] + Cl (hydrogen chloride) → O=C(CCCCl)C[N+](=O)[O-] | -16.3 |
| C=CCCC(=O)CCO + C#N (hydrogen cyanide) → C=CCCC(O)(C#N)CCO | -11.0 |
| C=CCCC(=O)CCO + CN (methylamine) → C=CCCC(CCO)=NC + O (water) | 0.1 |
| C=CCCC(=O)CCO + C (methane) → C=CCCC + O=CCCO | 10.4 |
| C=CCCC(=O)CCO + NO (hydroxylamine) → C=CCCC(CCO)=NO + O (water) | -9.6 |
| C=CCCC(=O)CO → C=CCCC(=O)C=O + [H][H] (hydrogen) | 23.9 |
| C=CCCC(=O)CO + NO (hydroxylamine) → C=CCCC(CO)=NO + O (water) | -9.0 |
| C=CCCC(=O)CO + [H][H] (hydrogen) → CCCCC(=O)CO | -30.4 |
| C=CCCC(=O)CO + O (water) → CC(O)CCC(=O)CO | -14.0 |
| CC#CCC(=O)CN + ClCl (chlorine) → NCC(=O)CC#CCCl + Cl (hydrogen chloride) | -24.0 |
| CC#CCC(=O)CN + C#N (hydrogen cyanide) → CC#CCC(O)(C#N)CN | -13.6 |
| CC#CCC(=O)CN + O (water) → CC#CCC(O)(O)CN | -9.2 |
| CC#CCC(=O)CN + C (methane) → C#CCC(=O)CN + CC (ethane) | 7.3 |